Binding of pairs of molecules, calculated (isolated molecules, best geometry found, against the relaxed molecules far apart, ±0.004 eV)

pair,binding energy (eV)
[Br-] with c1ccncc1,0.479
C/C=C/C(N)=O with C1CCOC1,0.333
CC with c1ccccc1,0.090
CS/C=C/C=O with COC=O,0.183
CO[SiH2]Br with CN,0.271
C#N with C1CCOC1,0.286